## Electron affinities of radicals (computed, gas phase, 298.15 K, ±2 kJ/mol)

radical: anion; electron affinity (kJ/mol)
[O]C(=O)C1CC(Br)CCC1=O: O=C([O-])C1CC(Br)CCC1=O; 399
O=C(O)[C]1CC(Br)CCC1=O: O=C(O)[C-]1CC(Br)CCC1=O; 321
[O]B(O)OB(O)c1ncns1: [O-]B(O)OB(O)c1ncns1; 329
[O]B(OB(O)O)c1ncns1: [O-]B(OB(O)O)c1ncns1; 426
[NH]c1ccc(CSCc2ccc(Cl)cc2)cc1: [NH-]c1ccc(CSCc2ccc(Cl)cc2)cc1; 188
CSC[C](C(=O)O)C(C)(C)C: CSC[C-](C(=O)O)C(C)(C)C; 197
CSCC(C([O])=O)C(C)(C)C: CSCC(C(=O)[O-])C(C)(C)C; 355